Bond dissociation enthalpies (computed, isolated molecules, 298.15 K, ±0.5 kcal/mol)

NCCNC(=O)CC1CC1:

bond: radicals formed | bond dissociation enthalpy (kcal/mol)
C-C: [CH2]N + [CH2]NC(=O)CC1CC1 | 77.5
C-C: NCCN[C]=O + [CH2]C1CC1 | 85.0
C-N: amino radical, [NH2] + [CH2]CNC(=O)CC1CC1 | 87.9
C-H: NCCNC(=O)[CH]C1CC1 + hydrogen atom, [H] | 91.5
C-H: N[CH]CNC(=O)CC1CC1 + hydrogen atom, [H] | 92.0
C-H: NC[CH]NC(=O)CC1CC1 + hydrogen atom, [H] | 92.1
C-C: [CH2]C(=O)NCCN + [CH]1CC1 | 95.5
C-N: [NH]CCN + O=[C]CC1CC1 | 97.6
C-N: [CH2]CN + [NH]C(=O)CC1CC1 | 98.5
N-H: [NH]CCNC(=O)CC1CC1 + hydrogen atom, [H] | 100.4
C-H: NCCNC(=O)C[C]1CC1 + hydrogen atom, [H] | 106.2
N-H: NCC[N]C(=O)CC1CC1 + hydrogen atom, [H] | 108.6
C-H: NCCNC(=O)CC1[CH]C1 + hydrogen atom, [H] | 108.8

COc1ccc(CCC(Cl)c2ccncc2)cc1:

C-O: methyl radical, [CH3] + [O]c1ccc(CCC(Cl)c2ccncc2)cc1 | 64.5
C-Cl: COc1ccc(CC[CH]c2ccncc2)cc1 + chlorine atom, [Cl] | 73.7
C-C: [CH2]c1ccc(OC)cc1 + [CH2]C(Cl)c1ccncc1 | 79.0
C-C: [CH2]Cc1ccc(OC)cc1 + Cl[CH]c1ccncc1 | 79.5
C-H: COc1ccc(CC[C](Cl)c2ccncc2)cc1 + hydrogen atom, [H] | 85.1
C-H: COc1ccc([CH]CC(Cl)c2ccncc2)cc1 + hydrogen atom, [H] | 88.1
C-H: [CH2]Oc1ccc(CCC(Cl)c2ccncc2)cc1 + hydrogen atom, [H] | 97.6
C-H: COc1ccc(C[CH]C(Cl)c2ccncc2)cc1 + hydrogen atom, [H] | 98.6
C-C: COc1ccc(CC[CH]Cl)cc1 + [c]1ccncc1 | 100.4
C-O: methoxy radical, C[O] + ClC(CCc1cc[c]cc1)c1ccncc1 | 101.9
C-C: COc1cc[c]cc1 + [CH2]CC(Cl)c1ccncc1 | 105.2
C-H: COc1ccc(CCC(Cl)c2c[c]ncc2)cc1 + hydrogen atom, [H] | 107.3
C-H: COc1c[c]c(CCC(Cl)c2ccncc2)cc1 + hydrogen atom, [H] | 112.3
C-H: COc1[c]cc(CCC(Cl)c2ccncc2)cc1 + hydrogen atom, [H] | 112.6
C-H: COc1ccc(CCC(Cl)c2[c]cncc2)cc1 + hydrogen atom, [H] | 113.5

CC(C)(C)c1ncccc1CN:

C-N: [CH2]c1cccnc1C(C)(C)C + amino radical, [NH2] | 72.7
C-C: methyl radical, [CH3] + C[C](C)c1ncccc1CN | 75.7
C-H: CC(C)(C)c1ncccc1[CH]N + hydrogen atom, [H] | 80.1
C-C: CC(C)(C)c1[c]cccn1 + [CH2]N | 88.6
C-C: tert-butyl radical, C[C](C)C + NCc1[c]nccc1 | 89.5
C-H: [CH2]C(C)(C)c1ncccc1CN + hydrogen atom, [H] | 99.8
N-H: CC(C)(C)c1ncccc1C[NH] + hydrogen atom, [H] | 100.1
C-H: CC(C)(C)c1n[c]ccc1CN + hydrogen atom, [H] | 106.3
C-H: CC(C)(C)c1ncc[c]c1CN + hydrogen atom, [H] | 111.2
C-H: CC(C)(C)c1nc[c]cc1CN + hydrogen atom, [H] | 113.1

NC(Cl)CCC1CCC1:

C-Cl: N[CH]CCC1CCC1 + chlorine atom, [Cl] | 83.7
C-C: N[CH]Cl + [CH2]CC1CCC1 | 87.7
C-C: [CH2]C(N)Cl + [CH2]C1CCC1 | 88.7
C-N: amino radical, [NH2] + Cl[CH]CCC1CCC1 | 89.3
C-C: [CH2]CC(N)Cl + [CH]1CCC1 | 90.2
C-H: N[C](Cl)CCC1CCC1 + hydrogen atom, [H] | 95.5
C-H: NC(Cl)[CH]CC1CCC1 + hydrogen atom, [H] | 97.9
C-H: NC(Cl)CC[C]1CCC1 + hydrogen atom, [H] | 97.9
C-H: NC(Cl)C[CH]C1CCC1 + hydrogen atom, [H] | 98.6
C-H: NC(Cl)CCC1C[CH]C1 + hydrogen atom, [H] | 100.1
C-H: NC(Cl)CCC1[CH]CC1 + hydrogen atom, [H] | 100.6
N-H: [NH]C(Cl)CCC1CCC1 + hydrogen atom, [H] | 103.8